A distorted molecule, calculated positions (Å) and forces (kJ/mol/Å, ±0.9). Atoms in the order of the SMILES, hydrogens last

## C=C[C@H](S/C=C\COC)c1ccc(C)cc1

Energy above the relaxed shape: 485.7 kJ/mol

{"atoms": ["C", "C", "C", "S", "C", "C", "C", "O", "C", "C", "C", "C", "C", "C", "C", "C", "H", "H", "H", "H", "H", "H", "H", "H", "H", "H", "H", "H", "H", "H", "H", "H", "H", "H"],
 "positions": [[-2.55, 3.075, -1.841], [-2.531, 2.074, -0.859], [-1.622, 1.68, 0.34], [-0.002, 2.745, 0.191], [0.696, 1.928, -1.023], [2.075, 1.698, -1.019], [2.881, 1.587, 0.127], [3.497, 0.335, 0.25], [2.529, -0.638, 0.658], [-1.231, 0.057, 0.447], [-1.182, -0.527, -0.788], [-0.882, -1.913, -0.707], [-0.552, -2.634, 0.557], [-0.238, -4.042, 0.658], [-0.745, -1.771, 1.717], [-1.151, -0.567, 1.532], [-1.662, 3.684, -1.655], [-3.255, 3.345, -2.46], [-3.348, 1.498, -0.996], [-2.25, 1.901, 1.204], [0.181, 1.972, -1.99], [2.261, 1.378, -2.006], [3.706, 2.349, -0.052], [2.544, 1.868, 1.107], [2.968, -1.712, 0.816], [2.149, -0.31, 1.737], [1.819, -0.687, -0.082], [-1.356, -0.216, -1.73], [-0.763, -2.581, -1.571], [0.79, -4.101, 0.617], [-0.67, -4.52, 1.633], [-0.627, -4.62, -0.122], [-0.522, -2.271, 2.712], [-1.317, 0.114, 2.428]],
 "forces": [[596.6, -239.7, 678.0], [89.5, 212.5, -191.9], [65.8, -64.6, -127.1], [-309.8, 61.1, 378.2], [337.2, -51.7, -263.4], [-605.8, -15.6, -144.9], [394.0, 138.8, 98.6], [53.7, -137.0, 3.6], [202.1, -50.4, 375.2], [-249.7, 794.2, -809.7], [144.7, -494.5, 236.8], [124.0, -211.2, 152.2], [-246.2, 507.8, -65.5], [-166.3, -90.3, 246.8], [237.8, -813.5, -1.1], [-58.7, 367.8, 829.7], [-28.8, 58.8, -88.8], [-350.2, 71.3, -293.5], [-256.9, -239.8, 31.2], [61.6, 38.9, 34.2], [18.0, -46.1, 22.0], [172.4, -43.7, -67.5], [-25.8, -94.6, 35.3], [-122.3, 26.8, 17.2], [-24.3, 212.4, -49.3], [19.1, -70.3, -222.6], [-216.3, -22.2, -118.8], [-57.3, 186.7, -248.1], [-32.0, 64.7, -8.1], [227.3, -73.9, 25.6], [101.3, 94.2, -152.8], [-60.9, -69.9, -132.3], [-56.7, 99.5, -108.3], [23.3, -106.3, -71.0]]}